Reaction thermochemistry, computed (isolated molecules, 298.15 K, ±3 kJ/mol)

reaction: type | heat of reaction (kJ/mol) | ΔG (kJ/mol)
CC(C)(C)C(N)C(=O)O + OCO ⇌ CC(C)(C)C(N)C(=O)OCO + O: reverse of the hydrolysis of the C(=O)-O bond | -16 | -10
CC(C)C + CC(N)C(=O)OCO ⇌ CC(C)(C)C(N)C(=O)OCO + C: reverse of the exchange of groups with methane | -16 | -5
CC(C)(C)C(N)C(=O)OC=O + [H][H] ⇌ CC(C)(C)C(N)C(=O)OCO: reverse of the loss of hydrogen from the alcohol | -63 | -23
CC + CC(C)C(N)C(=O)OCO ⇌ CC(C)(C)C(N)C(=O)OCO + C: reverse of the exchange of groups with methane | -17 | -10
CC(C)(CCl)C(N)C(=O)OCO + Cl ⇌ CC(C)(C)C(N)C(=O)OCO + ClCl: reverse of the chlorination of a saturated carbon | 115 | 111
CC(C)(C)C(N)C(=O)OC(O)Cl + Cl ⇌ CC(C)(C)C(N)C(=O)OCO + ClCl: reverse of the chlorination of a saturated carbon | 127 | 123